**Computed conformers (isolated molecules, atoms numbered as in the SMILES, hydrogens last, ±0.4 kJ/mol)**

CC(C)/C=C/c1cccc(C#N)c1

conformer: shape | energy above the lowest (kJ/mol)
1: C1-C2-C4-C5 -119°; C4-C5-C6-C7 -166° | 0.0
2: C1-C2-C4-C5 119°; C4-C5-C6-C7 13° | 0.2
3: C1-C2-C4-C5 2°; C4-C5-C6-C7 -15° | 1.5

CC(C)/C=C\c1cccc(C#N)c1

1: C1-C2-C4-C5 128°; C4-C5-C6-C7 -140° | 0.0
2: C1-C2-C4-C5 127°; C4-C5-C6-C7 42° | 0.7

CC(=O)Nc1n[nH]c2c1CCC2

1: C1-C2-N4-C5 176°; C2-N4-C5-N6 -173° | 0.0
2: C1-C2-N4-C5 8°; C2-N4-C5-N6 134° | 10.9
3: C1-C2-N4-C5 -1°; C2-N4-C5-N6 1° | 11.8
4: C1-C2-N4-C5 -177°; C2-N4-C5-N6 -1° | 29.9

C=C/C=C(\C(=O)C(=O)O)C(C)(C)C

1: C1-C2-C3-C4 179°; C3-C4-C5-O6 -110°; C4-C5-C7-O8 2°; C5-C7-O9-H18 -1°; C3-C4-C10-C11 -130°; hydrogen bond O9-H···O6 1.99 Å | 0.0
2: C1-C2-C3-C4 -45°; C3-C4-C5-O6 125°; C4-C5-C7-O8 -9°; C5-C7-O9-H18 2°; C3-C4-C10-C11 10°; hydrogen bond O9-H···O6 1.98 Å | 3.6
3: C1-C2-C3-C4 -178°; C3-C4-C5-O6 -65°; C4-C5-C7-O8 -4°; C5-C7-O9-H18 1°; C3-C4-C10-C11 -69°; hydrogen bond O9-H···O6 1.98 Å | 4.1
4: C1-C2-C3-C4 -179°; C3-C4-C5-O6 -126°; C4-C5-C7-O8 39°; C5-C7-O9-H18 -176°; C3-C4-C10-C11 -134° | 9.9

CCO[C@]12C[C@H](F)[C@]1(SCC)CN[C@]([C@H](C)CC(C)C)(P(C)C)C2

1: C1-C2-O3-C4 177°; C2-O3-C4-C5 -69°; C6-C8-S9-C10 -100°; C8-S9-C10-C11 61°; N13-C14-C15-C16 177°; O3 on C4 axial; C5 on C4 equatorial; C6 on C8 equatorial; S9 on C8 axial; C15 on C14 equatorial; P21 on C14 axial | 0.0
2: C1-C2-O3-C4 -174°; C2-O3-C4-C5 -53°; C6-C8-S9-C10 -108°; C8-S9-C10-C11 64°; N13-C14-C15-C16 -178°; O3 on C4 axial; C5 on C4 equatorial; C6 on C8 equatorial; S9 on C8 axial; C15 on C14 equatorial; P21 on C14 axial | 10.2
3: C1-C2-O3-C4 -170°; C2-O3-C4-C5 -56°; C6-C8-S9-C10 -89°; C8-S9-C10-C11 -101°; N13-C14-C15-C16 -49° | 16.0
4: C1-C2-O3-C4 172°; C2-O3-C4-C5 -76°; C6-C8-S9-C10 -82°; C8-S9-C10-C11 167°; N13-C14-C15-C16 74°; O3 on C4 axial; C5 on C4 equatorial; C6 on C8 equatorial; S9 on C8 axial; C15 on C14 equatorial; P21 on C14 axial | 27.6
5: C1-C2-O3-C4 -51°; C2-O3-C4-C5 -40°; C6-C8-S9-C10 -85°; C8-S9-C10-C11 -103°; N13-C14-C15-C16 -177° | 28.7

CCO[C@]12C[C@@H](F)[C@]1(SCC)CN[C@@]([C@H](C)CC(C)C)(P(C)C)C2

1: C1-C2-O3-C4 -165°; C2-O3-C4-C5 -66°; C6-C8-S9-C10 -81°; C8-S9-C10-C11 172°; N13-C14-C15-C16 -179°; O3 on C4 axial; C5 on C4 equatorial; C6 on C8 equatorial; S9 on C8 axial; C15 on C14 axial; P21 on C14 equatorial | 0.0
2: C1-C2-O3-C4 -165°; C2-O3-C4-C5 -65°; C6-C8-S9-C10 -85°; C8-S9-C10-C11 167°; N13-C14-C15-C16 -175°; O3 on C4 axial; C5 on C4 equatorial; C6 on C8 equatorial; S9 on C8 axial; C15 on C14 axial; P21 on C14 equatorial | 5.0
3: C1-C2-O3-C4 -54°; C2-O3-C4-C5 -49°; C6-C8-S9-C10 -79°; C8-S9-C10-C11 -113°; N13-C14-C15-C16 169°; O3 on C4 axial; C5 on C4 equatorial; C6 on C8 equatorial; S9 on C8 axial; C15 on C14 axial; P21 on C14 equatorial | 8.9
4: C1-C2-O3-C4 169°; C2-O3-C4-C5 -78°; C6-C8-S9-C10 -82°; C8-S9-C10-C11 170°; N13-C14-C15-C16 163°; O3 on C4 axial; C5 on C4 equatorial; C6 on C8 equatorial; S9 on C8 axial; C15 on C14 axial; P21 on C14 equatorial | 12.2
5: C1-C2-O3-C4 175°; C2-O3-C4-C5 -78°; C6-C8-S9-C10 -79°; C8-S9-C10-C11 -113°; N13-C14-C15-C16 165°; O3 on C4 axial; C5 on C4 equatorial; C6 on C8 equatorial; S9 on C8 axial; C15 on C14 axial; P21 on C14 equatorial | 16.5